# Computed deprotonation enthalpies (isolated molecules, 298.15 K, ±0.5 kcal/mol)

## O=C(NCS)NCBr

ion formed	atom	deprotonation enthalpy (kcal/mol)
O=C(NC[S-])NCBr	S	333.5
O=C([N-]CS)NCBr	N	339.7

## O=C(NCS)NCC(F)(F)F

ion formed	atom	deprotonation enthalpy (kcal/mol)
O=C(NC[S-])NCC(F)(F)F	S	333.6
O=C([N-]CC(F)(F)F)NCS	N	342.4
O=C([N-]CS)NCC(F)(F)F	N	344.6

## O=C(NCS)NCCl

ion formed	atom	deprotonation enthalpy (kcal/mol)
O=C(NC[S-])NCCl	S	334.4
O=C([N-]CS)NCCl	N	342.9

## O=C(NCS)NCS

ion formed	atom	deprotonation enthalpy (kcal/mol)
O=C(NC[S-])NCS	S	336.6
O=C([N-]CS)NCS	N	345.9